Geometry, computed (gas phase, Å, at the energy minimum)

**NC(=O)C[C@@H](Br)CCBr, C5H9Br2NO**

Rotational constants (GHz): 1.057, 0.405, 0.316

18
NC(=O)C[C@@H](Br)CCBr C5H9Br2NO
N 0.356 -2.669 0.007
C -0.219 -1.560 -0.525
O -0.186 -1.310 -1.717
C -0.926 -0.649 0.461
C -0.031 0.446 1.030
Br 1.213 -0.306 2.352
C 0.778 1.222 0.004
C -0.069 1.849 -1.086
Br -1.416 3.061 -0.357
H 0.520 -2.717 0.996
H 0.946 -3.212 -0.599
H -1.364 -1.219 1.279
H -1.735 -0.162 -0.085
H -0.640 1.123 1.620
H 1.484 0.549 -0.488
H 1.354 1.989 0.519
H 0.539 2.459 -1.745
H -0.606 1.107 -1.666

**NC(=O)C[C@@H](O)CCBr, C5H10BrNO2**

Rotational constants (GHz): 2.539, 0.406, 0.397

19
NC(=O)C[C@@H](O)CCBr C5H10BrNO2
N -2.212 -1.345 -2.112
C -1.837 -0.662 -1.005
O -2.625 0.038 -0.387
C -0.395 -0.841 -0.579
C 0.086 0.323 0.279
O -0.650 0.400 1.483
C 1.543 0.153 0.659
C 2.066 1.285 1.515
Br 2.171 2.955 0.510
H -3.167 -1.284 -2.413
H -1.565 -1.904 -2.632
H 0.242 -0.954 -1.459
H -0.330 -1.763 0.003
H -0.030 1.251 -0.292
H -1.575 0.480 1.213
H 2.155 0.051 -0.239
H 1.638 -0.769 1.241
H 3.077 1.100 1.861
H 1.409 1.486 2.353

**NC(=O)CC[C@@H](N)CCO, C6H14N2O2**

Rotational constants (GHz): 1.705, 0.927, 0.684

24
NC(=O)CC[C@@H](N)CCO C6H14N2O2
N -3.098 1.276 0.909
C -1.974 0.527 0.829
O -2.017 -0.652 0.509
C -0.691 1.250 1.188
C 0.531 0.397 0.905
C 0.793 0.262 -0.592
N 1.363 1.525 -1.069
C 1.631 -0.969 -0.929
C 0.948 -2.289 -0.582
O -0.346 -2.396 -1.139
H -3.060 2.255 1.117
H -3.976 0.855 0.667
H -0.634 2.182 0.622
H -0.753 1.517 2.246
H 0.388 -0.581 1.360
H 1.410 0.848 1.373
H -0.165 0.149 -1.101
H 1.403 1.525 -2.081
H 2.321 1.609 -0.747
H 1.842 -0.954 -2.001
H 2.592 -0.914 -0.406
H 0.912 -2.427 0.502
H 1.532 -3.114 -0.990
H -0.951 -1.882 -0.590

**NC[C@@H](CCF)CC(N)=O, C6H13FN2O**

Rotational constants (GHz): 1.912, 0.821, 0.647

23
NC[C@@H](CCF)CC(N)=O C6H13FN2O
N -0.388 2.236 0.107
C -0.238 0.931 0.765
C 0.703 0.019 -0.017
C 0.723 -1.398 0.559
C 1.044 -1.474 2.030
F 2.244 -0.815 2.294
C 0.378 -0.024 -1.520
C -1.048 -0.460 -1.793
N -1.940 0.562 -1.887
O -1.364 -1.631 -1.919
H -0.915 2.859 0.705
H 0.523 2.664 -0.006
H 0.134 1.026 1.788
H -1.228 0.471 0.819
H 1.712 0.430 0.076
H 1.456 -1.989 0.007
H -0.245 -1.879 0.395
H 0.280 -1.002 2.647
H 1.164 -2.508 2.351
H 0.553 0.955 -1.963
H 1.034 -0.746 -2.002
H -1.669 1.459 -1.508
H -2.913 0.314 -1.925

**NCC[C@@H](Br)CCC(=O)O, C6H12BrNO2**

Rotational constants (GHz): 0.925, 0.676, 0.436

22
NCC[C@@H](Br)CCC(=O)O C6H12BrNO2
N 1.485 -1.257 -1.537
C 1.531 -1.744 -0.161
C 0.122 -1.992 0.374
C -0.758 -0.761 0.265
Br -2.595 -1.248 0.775
C -0.304 0.408 1.123
C -1.013 1.711 0.799
C -0.609 2.258 -0.542
O 0.238 1.798 -1.268
O -1.304 3.363 -0.860
H 1.235 -0.275 -1.562
H 2.398 -1.332 -1.963
H 2.078 -1.079 0.518
H 2.060 -2.696 -0.155
H -0.334 -2.794 -0.205
H 0.173 -2.314 1.416
H -0.855 -0.469 -0.776
H -0.449 0.157 2.173
H 0.767 0.546 0.964
H -2.097 1.590 0.808
H -0.784 2.480 1.539
H -0.983 3.650 -1.725

**NCC[C@@H](CCO)c1ccccc1, C11H17NO**

Rotational constants (GHz): 1.497, 0.474, 0.436

30
NCC[C@@H](CCO)c1ccccc1 C11H17NO
N -1.018 3.157 -0.749
C 0.301 2.630 -1.138
C 0.293 1.103 -1.178
C 0.725 0.422 0.132
C 0.021 0.915 1.411
C -1.434 0.521 1.607
O -2.281 0.941 0.554
C 0.671 -1.083 0.007
C -0.484 -1.739 -0.430
C -0.520 -3.125 -0.524
C 0.596 -3.883 -0.184
C 1.749 -3.243 0.254
C 1.782 -1.855 0.346
H -1.652 3.080 -1.535
H -0.956 4.144 -0.533
H 1.030 2.982 -0.405
H 0.617 3.019 -2.109
H 0.983 0.765 -1.954
H -0.700 0.766 -1.474
H 1.780 0.685 0.267
H 0.103 2.004 1.462
H 0.579 0.523 2.266
H -1.776 0.937 2.562
H -1.527 -0.562 1.676
H -1.969 1.816 0.269
H -1.364 -1.161 -0.682
H -1.423 -3.614 -0.862
H 0.566 -4.961 -0.259
H 2.623 -3.821 0.519
H 2.685 -1.361 0.685